## Geometry and vibrations (calculated, gas phase, Å, at the energy minimum)

### COC(=O)N1C[C@@H]2CCN[C@@H]2[C@H]1[C@@H](CCc1ncsn1)NO, C13H21N5O3S

Harmonic vibrations (cm^-1): 22, 24, 38, 48, 60, 67, 78, 106, 124, 130, 136, 156, 168, 193, 209, 234, 269, 279, 288, 319, 340, 352, 374, 382, 413, 455, 512, 555, 579, 590, 603, 631, 685, 696, 750, 756, 775, 789, 808, 813, 828, 851, 863, 871, 878, 886, 906, 920, 944, 958, 974, 988, 1001, 1005, 1019, 1031, 1065, 1077, 1088, 1115, 1123, 1143, 1159, 1175, 1189, 1200, 1209, 1216, 1223, 1232, 1248, 1255, 1268, 1271, 1308, 1317, 1326, 1333, 1342, 1346, 1352, 1357, 1359, 1372, 1385, 1391, 1401, 1424, 1431, 1433, 1477, 1485, 1492, 1494, 1495, 1496, 1510, 1513, 1517, 1521, 1525, 1758, 3037, 3042, 3045, 3051, 3053, 3063, 3065, 3070, 3073, 3101, 3107, 3112, 3115, 3116, 3132, 3144, 3172, 3234, 3471, 3476, 3834
Zero-point energy: 943.0 kJ/mol
Entropy at 298.15 K (vibrations below 60 cm^-1 counted as 60): 636.7 J/(mol K)
Rotational constants (GHz): 0.396, 0.176, 0.141

43
COC(=O)N1C[C@@H]2CCN[C@@H]2[C@H]1[C@@H](CCc1ncsn1)NO C13H21N5O3S
C -1.0520 2.5309 3.6115
O -1.1500 1.2787 2.9313
C -0.1776 1.0837 2.0131
O 0.6973 1.8933 1.7762
N -0.2949 -0.1238 1.4182
C -1.4561 -0.9999 1.5354
C -0.9828 -2.3079 0.8927
C -0.5637 -3.4009 1.8899
C 0.7688 -3.9000 1.3294
N 1.4220 -2.7069 0.7910
C 0.3394 -1.9610 0.1340
C 0.5365 -0.4525 0.2652
C 0.1838 0.3893 -0.9646
C 1.1938 0.1678 -2.0905
C 0.8654 0.9698 -3.3540
C 0.7297 2.4241 -3.0466
N 1.8453 3.1873 -2.8190
C 1.4616 4.3935 -2.4970
S -0.2333 4.5566 -2.4819
N -0.4574 2.9830 -2.9148
N -1.2200 0.2473 -1.3509
O -1.3601 -0.9029 -2.2149
H -0.1091 2.6025 4.1473
H -1.1214 3.3540 2.9052
H -1.8868 2.5498 4.3031
H -2.3058 -0.5720 1.0027
H -1.7252 -1.1234 2.5817
H -1.7375 -2.6911 0.2065
H -0.3916 -2.9557 2.8724
H -1.3154 -4.1814 2.0023
H 1.4031 -4.3869 2.0672
H 0.6020 -4.6021 0.5098
H 1.7490 -2.1537 1.5774
H 0.2865 -2.2720 -0.9061
H 1.5777 -0.2303 0.5064
H 0.2545 1.4293 -0.6320
H 2.1787 0.4610 -1.7225
H 1.2423 -0.8883 -2.3527
H -0.0626 0.6111 -3.7945
H 1.6653 0.8405 -4.0816
H 2.1411 5.1993 -2.2674
H -1.4421 1.0296 -1.9603
H -2.0985 -1.3699 -1.8188

### COC(=O)N1C[C@@H]2CCNC[C@@H]2C[C@@H]1C, C11H20N2O2

Harmonic vibrations (cm^-1): 26, 66, 92, 118, 129, 144, 170, 206, 222, 246, 276, 294, 325, 352, 376, 388, 442, 457, 484, 522, 549, 581, 662, 699, 767, 781, 800, 813, 859, 900, 905, 924, 940, 962, 985, 996, 1031, 1049, 1062, 1085, 1107, 1132, 1138, 1153, 1172, 1190, 1192, 1206, 1222, 1237, 1258, 1282, 1284, 1306, 1307, 1336, 1354, 1361, 1369, 1371, 1384, 1394, 1406, 1408, 1412, 1418, 1458, 1480, 1486, 1489, 1493, 1495, 1497, 1500, 1506, 1508, 1513, 1522, 1759, 3004, 3007, 3012, 3022, 3024, 3026, 3031, 3033, 3059, 3064, 3069, 3076, 3085, 3089, 3109, 3130, 3146, 3161, 3171, 3505
Zero-point energy: 823.1 kJ/mol
Entropy at 298.15 K (vibrations below 60 cm^-1 counted as 60): 497.1 J/(mol K)
Rotational constants (GHz): 1.112, 0.370, 0.321

35
COC(=O)N1C[C@@H]2CCNC[C@@H]2C[C@@H]1C C11H20N2O2
C -1.4274 -0.6354 4.3090
O -0.7909 -0.7421 3.0351
C -0.3882 0.4491 2.5316
O -0.5657 1.5050 3.1056
N 0.2241 0.3201 1.3337
C 0.4323 -0.9338 0.6360
C -0.3717 -0.9956 -0.6758
C 0.4006 -1.8158 -1.7102
C -0.2093 -1.7090 -3.1015
N -0.3296 -0.3298 -3.5574
C -1.1277 0.4524 -2.6226
C -0.6595 0.4353 -1.1661
C 0.5567 1.3060 -0.8687
C 0.6586 1.5374 0.6438
C 2.0519 1.9568 1.0812
H -0.7515 -0.1979 5.0387
H -2.3203 -0.0198 4.2401
H -1.6851 -1.6513 4.5878
H 0.1834 -1.7549 1.2982
H 1.4986 -1.0150 0.4021
H -1.3294 -1.4901 -0.4890
H 0.4534 -2.8591 -1.3877
H 1.4326 -1.4528 -1.7614
H 0.3843 -2.2681 -3.8245
H -1.2133 -2.1425 -3.1047
H 0.5943 0.0766 -3.6462
H -2.1440 0.0504 -2.6654
H -1.1777 1.4818 -2.9815
H -1.4836 0.8351 -0.5656
H 1.4715 0.8314 -1.2374
H 0.4825 2.2752 -1.3649
H -0.0519 2.3134 0.9276
H 2.7716 1.1631 0.8747
H 2.0643 2.1752 2.1471
H 2.3659 2.8488 0.5385

### COC(=O)N1CC[C@@](CCc2ccn[nH]2)(Oc2cn[nH]n2)C1, C13H18N6O3

Harmonic vibrations (cm^-1): 36, 50, 54, 65, 86, 95, 99, 105, 126, 150, 160, 176, 188, 200, 253, 264, 292, 337, 344, 361, 385, 423, 442, 462, 496, 500, 554, 615, 631, 650, 672, 699, 713, 733, 751, 778, 785, 800, 809, 839, 852, 866, 888, 898, 914, 938, 959, 983, 996, 1007, 1013, 1027, 1049, 1052, 1057, 1102, 1133, 1141, 1160, 1165, 1187, 1190, 1192, 1217, 1221, 1229, 1239, 1244, 1246, 1260, 1284, 1319, 1324, 1332, 1364, 1367, 1372, 1387, 1390, 1403, 1416, 1426, 1466, 1476, 1485, 1491, 1494, 1497, 1511, 1512, 1514, 1515, 1535, 1572, 1617, 1771, 3037, 3048, 3055, 3062, 3062, 3066, 3086, 3103, 3107, 3132, 3147, 3173, 3183, 3247, 3264, 3283, 3558, 3678
Zero-point energy: 859.7 kJ/mol
Entropy at 298.15 K (vibrations below 60 cm^-1 counted as 60): 601.8 J/(mol K)
Rotational constants (GHz): 0.459, 0.232, 0.217

40
COC(=O)N1CC[C@@](CCc2ccn[nH]2)(Oc2cn[nH]n2)C1 C13H18N6O3
C 1.3153 2.1312 -3.8581
O 1.1541 2.3084 -2.4477
C 1.2346 1.1581 -1.7472
O 1.4649 0.0773 -2.2446
N 1.0320 1.3859 -0.4226
C 0.4161 2.6171 0.0832
C -0.1793 2.1809 1.4212
C -0.4544 0.6887 1.2380
C -0.7301 -0.0198 2.5521
C -1.1570 -1.4848 2.4381
C -0.0675 -2.4174 2.0224
C 1.0119 -2.9432 2.7062
C 1.6827 -3.7397 1.7582
N 1.0756 -3.7156 0.5753
N 0.0122 -2.9168 0.7696
O -1.6837 0.5968 0.4476
C -1.6545 0.1772 -0.8281
C -1.9436 0.9216 -1.9808
N -1.8484 0.1137 -3.0350
N -1.5330 -1.0495 -2.5027
N -1.4036 -1.0828 -1.1848
C 0.7860 0.2557 0.4646
H 1.2549 3.1275 -4.2817
H 0.5225 1.4984 -4.2501
H 2.2785 1.6787 -4.0764
H -0.3546 2.9605 -0.6058
H 1.1514 3.4121 0.1891
H -1.0885 2.7199 1.6768
H 0.5440 2.3088 2.2277
H -1.5279 0.5340 3.0522
H 0.1608 0.0595 3.1783
H -1.9890 -1.5596 1.7373
H -1.5343 -1.8044 3.4096
H 1.2630 -2.7875 3.7406
H 2.5735 -4.3305 1.8848
H -0.5664 -2.6400 -0.0113
H -2.2057 1.9584 -2.0840
H -1.3060 -1.8446 -3.0720
H 0.6896 -0.6541 -0.1154
H 1.6039 0.1200 1.1755

### COC(=O)N1CC[C@@H](N)[C@@H](Br)C1, C7H13BrN2O2

Harmonic vibrations (cm^-1): 38, 76, 87, 130, 155, 171, 199, 216, 253, 286, 294, 365, 387, 408, 454, 500, 564, 629, 653, 749, 786, 817, 840, 888, 898, 925, 985, 1017, 1024, 1059, 1097, 1125, 1162, 1179, 1190, 1211, 1223, 1245, 1262, 1275, 1315, 1341, 1368, 1384, 1388, 1409, 1424, 1450, 1482, 1483, 1487, 1495, 1510, 1517, 1654, 1766, 2994, 3038, 3066, 3075, 3086, 3090, 3106, 3149, 3158, 3175, 3180, 3502, 3587
Zero-point energy: 553.3 kJ/mol
Entropy at 298.15 K (vibrations below 60 cm^-1 counted as 60): 465.9 J/(mol K)
Rotational constants (GHz): 1.070, 0.424, 0.326

25
COC(=O)N1CC[C@@H](N)[C@@H](Br)C1 C7H13BrN2O2
C -1.3146 3.1579 -1.7105
O -0.3986 2.1704 -1.2321
C -0.8432 0.9031 -1.3758
O -1.9326 0.6279 -1.8305
N 0.0890 -0.0089 -0.9774
C -0.3472 -1.3888 -0.8092
C -0.7421 -1.6314 0.6429
C 0.3976 -1.2706 1.6031
N 1.5076 -2.1913 1.3854
C 0.8364 0.1602 1.3060
Br 2.3290 0.6832 2.4560
C 1.2300 0.3543 -0.1509
H -2.2557 3.0984 -1.1708
H -0.8289 4.1105 -1.5311
H -1.5042 3.0180 -2.7711
H -1.1827 -1.5637 -1.4786
H 0.4825 -2.0371 -1.0872
H -1.0140 -2.6791 0.7896
H -1.6228 -1.0302 0.8786
H 0.0168 -1.2959 2.6302
H 1.2126 -3.1369 1.5893
H 2.2699 -1.9734 2.0147
H 0.0379 0.8511 1.5690
H 1.5182 1.3801 -0.3438
H 2.0591 -0.3078 -0.3956